Geometry, computed (isolated molecules, Å, at the energy minimum):

20
C8H6F3NO2
C 2.02 0.56 -2.49
N 1.50 -1.59 -1.59
H -1.84 1.48 3.37
H 1.06 -3.45 -0.83
C 0.86 -2.39 -0.73
F 1.70 0.23 -3.74
C -1.17 -0.06 1.38
O -1.26 1.28 1.38
C -0.24 -0.56 0.33
C 1.27 -0.29 -1.48
C -2.15 1.81 2.38
H -2.07 2.88 2.29
H 0.28 1.36 -0.51
C -0.02 -1.92 0.24
H -3.16 1.47 2.19
F 1.75 1.86 -2.33
H -0.52 -2.60 0.92
C 0.42 0.29 -0.55
O -1.77 -0.78 2.14
F 3.34 0.41 -2.35

Structure: COC(=O)c1ccnc(C(F)(F)F)c1